Bonds broken and formed (computed, isolated molecules, 298.15 K, bond dissociation enthalpies in kcal/mol, ±0.5 kcal/mol):

CC(=O)Oc1ccnc(O)c1 + hydrogen, [H][H] → Oc1ccnc(O)c1 + acetaldehyde, CC=O
Broken: O-C in CC(=O)Oc1ccnc(O)c1 82.3, H-H in hydrogen, [H][H] 104.1
Formed: O-H in Oc1ccnc(O)c1 95.6, C-H in acetaldehyde, CC=O 89.1
ΔH = 186.4 - 184.7 = 1.7 kcal/mol

CP(C)c1ccnc(O)c1 + hydrogen sulfide, S → Oc1cc(S)ccn1 + CPC
Broken: C-P in CP(C)c1ccnc(O)c1 85.2, S-H in hydrogen sulfide, S 90.9
Formed: C-S in Oc1cc(S)ccn1 88.3, P-H in CPC 80.1
ΔH = 176.1 - 168.4 = 7.7 kcal/mol